Deprotonation enthalpies, computed (isolated molecules, 298.15 K, ±0.03 eV)

COC(=O)N1CCCC(C(=O)O)C1

| ion formed | atom | deprotonation enthalpy (eV) |
| --- | --- | --- |
| COC(=O)N1CCCC(C(=O)[O-])C1 | O | 14.680 |
| COC(=O)N1CCC[C-](C(=O)O)C1 | C | 15.663 |

COC(=O)NC(=O)C1C(N)CCCC1SC

| ion formed | atom | deprotonation enthalpy (eV) |
| --- | --- | --- |
| COC(=O)[N-]C(=O)C1C(N)CCCC1SC | N | 14.746 |
| COC(=O)NC(=O)[C-]1C(N)CCCC1SC | C | 15.429 |

COC(=O)NC(=O)C1CCCCC1OC(F)(F)F

| ion formed | atom | deprotonation enthalpy (eV) |
| --- | --- | --- |
| COC(=O)[N-]C(=O)C1CCCCC1OC(F)(F)F | N | 14.743 |